**Bond dissociation enthalpies, computed (isolated molecules, 298.15 K, ±2 kJ/mol)**

**OB(O)C1OCC2SCCC21**

| bond | radicals formed | bond dissociation enthalpy (kJ/mol) |
| --- | --- | --- |
| B-O | [OH] (hydroxyl radical) + O[B]C1OCC2SCCC12 | 643.4 |
| C-B | O[B]O + [CH]1OCC2SCCC12 | 413.4 |
| O-H | [O]B(O)C1OCC2SCCC21 + [H] (hydrogen atom) | 498.0 |
| C-H | OB(O)[C]1OCC2SCCC12 + [H] (hydrogen atom) | 347.8 |
| C-H | OB(O)C1O[CH]C2SCCC21 + [H] (hydrogen atom) | 396.5 |
| C-H | OB(O)C1OC[C]2SCCC21 + [H] (hydrogen atom) | 392.5 |
| C-H | OB(O)C1OCC2S[CH]CC21 + [H] (hydrogen atom) | 387.8 |
| C-H | OB(O)C1OCC2SC[CH]C21 + [H] (hydrogen atom) | 414.2 |
| C-H | OB(O)C1OCC2SCC[C]21 + [H] (hydrogen atom) | 415.3 |

**C#Cc1cccc(C=CCC(N)=O)c1**

| bond | radicals formed | bond dissociation enthalpy (kJ/mol) |
| --- | --- | --- |
| C-C | [C]#C + NC(=O)CC=Cc1c[c]ccc1 | 584.1 |
| C-C | C#Cc1c[c]ccc1 + [CH]=CCC(N)=O | 491.8 |
| C-C | [CH]=Cc1cccc(C#C)c1 + [CH2]C(N)=O | 410.3 |
| C-C | C#Cc1cccc(C=C[CH2])c1 + N[C]=O | 286.7 |
| C-N | C#Cc1cccc(C=CC[C]=O)c1 + [NH2] (amino radical) | 414.7 |
| C-H | [C]#Cc1cccc(C=CCC(N)=O)c1 + [H] (hydrogen atom) | 548.5 |
| C-H | C#Cc1[c]ccc(C=CCC(N)=O)c1 + [H] (hydrogen atom) | 478.6 |
| C-H | C#Cc1c[c]cc(C=CCC(N)=O)c1 + [H] (hydrogen atom) | 472.6 |
| C-H | C#Cc1cc[c]c(C=CCC(N)=O)c1 + [H] (hydrogen atom) | 470.0 |
| C-H | C#Cc1cccc([C]=CCC(N)=O)c1 + [H] (hydrogen atom) | 441.1 |
| C-H | C#Cc1cccc(C=[C]CC(N)=O)c1 + [H] (hydrogen atom) | 452.5 |
| C-H | C#Cc1cccc(C=C[CH]C(N)=O)c1 + [H] (hydrogen atom) | 326.4 |
| N-H | C#Cc1cccc(C=CCC([NH])=O)c1 + [H] (hydrogen atom) | 473.4 |
| C-H | C#Cc1[c]c(C=CCC(N)=O)ccc1 + [H] (hydrogen atom) | 474.1 |

**N#Cc1cnc(F)cn1**

| bond | radicals formed | bond dissociation enthalpy (kJ/mol) |
| --- | --- | --- |
| C-C | [C]#N + Fc1cn[c]cn1 | 528.1 |
| C-F | N#Cc1cn[c]cn1 + [F] (fluorine atom) | 524.3 |
| C-H | N#Cc1[c]nc(F)cn1 + [H] (hydrogen atom) | 461.2 |
| C-H | N#Cc1cnc(F)[c]n1 + [H] (hydrogen atom) | 457.4 |

**CCCC=CN=[N+]=[N-]**

| bond | radicals formed | bond dissociation enthalpy (kJ/mol) |
| --- | --- | --- |
| C-C | [CH3] (methyl radical) + [CH2]CC=CN=[N+]=[N-] | 377.4 |
| C-C | [CH2]C (ethyl radical) + [CH2]C=CN=[N+]=[N-] | 298.7 |
| C-C | [CH2]CC + [CH]=CN=[N+]=[N-] | 430.1 |
| C-N | [CH]=CCCC + [N]=[N+]=[N-] | 362.5 |
| C-H | [CH2]CCC=CN=[N+]=[N-] + [H] (hydrogen atom) | 425.0 |
| C-H | C[CH]CC=CN=[N+]=[N-] + [H] (hydrogen atom) | 414.0 |
| C-H | CC[CH]C=CN=[N+]=[N-] + [H] (hydrogen atom) | 346.9 |
| C-H | CCC[C]=CN=[N+]=[N-] + [H] (hydrogen atom) | 463.9 |
| C-H | CCCC=[C]N=[N+]=[N-] + [H] (hydrogen atom) | 454.1 |